# Enthalpies of isomers (computed, isolated molecules, 298.15 K, machine-learned potential, ±0.7 kcal/mol)

## C9H16Si2

{"isomer": "C[Si](C)(C)c1cccc([SiH3])c1", "enthalpy_above_the_lowest_of_these_kcal_per_mol": 0.0}
{"isomer": "C[Si](C)(C)c1ccc([SiH3])cc1", "enthalpy_above_the_lowest_of_these_kcal_per_mol": 0.1}

## C11H20O3S

{"isomer": "O=S(=O)(C1CCCCC1)[C@H]1CCCCO1", "enthalpy_above_the_lowest_of_these_kcal_per_mol": 0.0}
{"isomer": "CS(=O)(=O)C1(COC2CCCC2)CCC1", "enthalpy_above_the_lowest_of_these_kcal_per_mol": 23.7}

## C12H22F2N2

{"isomer": "C[C@H]1CC[C@]2(C(F)F)CC[C@@H](N)C[C@H]2NC1", "enthalpy_above_the_lowest_of_these_kcal_per_mol": 0.0}
{"isomer": "C[C@H]1CC[C@H]2CNC[C@@H]2N(CC(F)F)[C@H]1C", "enthalpy_above_the_lowest_of_these_kcal_per_mol": 17.3}